Bond strengths, calculated (gas phase, 298.15 K, some bonds left out, machine-learned potential, ±0.6 kcal/mol)

COc1cccc(NCC#N)c1:

bond: radicals formed | bond dissociation enthalpy (kcal/mol)
- C-H: COc1[c]ccc(NCC#N)c1 + [H] | 113.8
- C-H: COc1cc[c]c(NCC#N)c1 + [H] | 113.5
- C-H: COc1c[c]cc(NCC#N)c1 + [H] | 112.5
- C-H: COc1[c]c(NCC#N)ccc1 + [H] | 112.5
- C-C: [CH2]Nc1cccc(OC)c1 + [C]#N | 108.7
- C-O: C[O] + N#CCNc1c[c]ccc1 | 102.2
- C-N: COc1c[c]ccc1 + N#CC[NH] | 101.5
- C-H: [CH2]Oc1cccc(NCC#N)c1 + [H] | 97.9
- N-H: COc1cccc([N]CC#N)c1 + [H] | 87.9
- C-H: COc1cccc(N[CH]C#N)c1 + [H] | 81.7
- C-O: [CH3] + N#CCNc1cccc([O])c1 | 65.0
- C-N: COc1cccc([NH])c1 + [CH2]C#N | 62.9

COc1cccc(NCC(=O)O)c1:

- C-H: COc1cc[c]c(NCC(=O)O)c1 + [H] | 114.1
- C-H: COc1[c]c(NCC(=O)O)ccc1 + [H] | 113.9
- C-H: COc1[c]ccc(NCC(=O)O)c1 + [H] | 113.7
- C-H: COc1c[c]cc(NCC(=O)O)c1 + [H] | 112.3
- C-O: COc1cccc(NC[C]=O)c1 + [OH] | 110.7
- C-O: C[O] + O=C(O)CNc1c[c]ccc1 | 102.0
- C-N: COc1c[c]ccc1 + [NH]CC(=O)O | 101.0
- C-H: [CH2]Oc1cccc(NCC(=O)O)c1 + [H] | 97.5
- N-H: COc1cccc([N]CC(=O)O)c1 + [H] | 87.7
- C-C: [CH2]Nc1cccc(OC)c1 + O=[C]O | 83.9
- C-H: COc1cccc(N[CH]C(=O)O)c1 + [H] | 78.4
- C-N: COc1cccc([NH])c1 + [CH2]C(=O)O | 68.9
- C-O: [CH3] + [O]c1cccc(NCC(=O)O)c1 | 63.8

COc1cccc(NCC(N)=O)c1:

- N-H: COc1cccc(NCC([NH])=O)c1 + [H] | 114.4
- C-H: COc1cc[c]c(NCC(N)=O)c1 + [H] | 114.2
- C-H: COc1[c]ccc(NCC(N)=O)c1 + [H] | 114.0
- C-H: COc1[c]c(NCC(N)=O)ccc1 + [H] | 113.0
- C-H: COc1c[c]cc(NCC(N)=O)c1 + [H] | 112.6
- C-O: C[O] + NC(=O)CNc1c[c]ccc1 | 102.3
- C-N: COc1cccc(NC[C]=O)c1 + [NH2] | 101.9
- C-N: COc1c[c]ccc1 + [NH]CC(N)=O | 100.5
- C-H: [CH2]Oc1cccc(NCC(N)=O)c1 + [H] | 97.9
- N-H: COc1cccc([N]CC(N)=O)c1 + [H] | 87.0
- C-H: COc1cccc(N[CH]C(N)=O)c1 + [H] | 86.2
- C-C: [CH2]Nc1cccc(OC)c1 + N[C]=O | 80.4
- C-N: COc1cccc([NH])c1 + [CH2]C(N)=O | 71.4
- C-O: [CH3] + NC(=O)CNc1cccc([O])c1 | 65.4

COc1cccc(NCC=O)c1:

- C-H: COc1cc[c]c(NCC=O)c1 + [H] | 114.0
- C-H: COc1[c]ccc(NCC=O)c1 + [H] | 113.7
- C-H: COc1[c]c(NCC=O)ccc1 + [H] | 113.3
- C-H: COc1c[c]cc(NCC=O)c1 + [H] | 112.3
- C-O: C[O] + O=CCNc1c[c]ccc1 | 102.0
- C-N: COc1c[c]ccc1 + [NH]CC=O | 101.5
- C-H: [CH2]Oc1cccc(NCC=O)c1 + [H] | 97.6
- C-H: COc1cccc(NC[C]=O)c1 + [H] | 91.3
- N-H: COc1cccc([N]CC=O)c1 + [H] | 90.1
- C-C: [CH2]Nc1cccc(OC)c1 + [CH]=O | 75.3
- C-H: COc1cccc(N[CH]C=O)c1 + [H] | 74.1
- C-N: COc1cccc([NH])c1 + [CH2]C=O | 66.4
- C-O: [CH3] + [O]c1cccc(NCC=O)c1 | 63.8